Bonds broken and formed (calculated, gas phase, 298.15 K, bond dissociation enthalpies in kcal/mol, ±0.5 kcal/mol)

NC(C(=O)O)C(=O)OCC(F)(F)F + CCl -> C + NC(Cl)(C(=O)O)C(=O)OCC(F)(F)F: ΔH -1.1 kcal/mol
  broken: H-C in NC(C(=O)O)C(=O)OCC(F)(F)F 75.8, C-Cl in CCl 83.6
  formed: H-C in C 104.7, C-Cl in NC(Cl)(C(=O)O)C(=O)OCC(F)(F)F 55.8

CC#CCC(=O)CB(O)O + ClCl -> Cl + O=C(CC#CCCl)CB(O)O: ΔH -23.9 kcal/mol
  broken: H-C in CC#CCC(=O)CB(O)O 91.3, Cl-Cl in ClCl 57.8
  formed: H-Cl in Cl 103.0, C-Cl in O=C(CC#CCCl)CB(O)O 70.0

CC#CC=C[N+](=O)[O-] + Br -> CC#CC=CBr + O=[NH+][O-]: ΔH 7.6 kcal/mol
  broken: C-N in CC#CC=C[N+](=O)[O-] 73.1, Br-H in Br 87.2
  formed: C-Br in CC#CC=CBr 82.3, N-H in O=[NH+][O-] 70.4